Enthalpies of homolysis of CN(Cc1ccc(Cl)cc1)[N+](=O)[O-], calculated (gas phase, 298.15 K, ±0.6 kcal/mol)

{"bond": "C-H", "radicals_formed": "CN(Cc1c[c]c(Cl)cc1)[N+](=O)[O-] + [H]", "enthalpy_of_homolysis_kcal_per_mol": 114.5}
{"bond": "C-H", "radicals_formed": "CN(Cc1[c]cc(Cl)cc1)[N+](=O)[O-] + [H]", "enthalpy_of_homolysis_kcal_per_mol": 112.5}
{"bond": "C-Cl", "radicals_formed": "CN(Cc1cc[c]cc1)[N+](=O)[O-] + [Cl]", "enthalpy_of_homolysis_kcal_per_mol": 96.9}
{"bond": "C-C", "radicals_formed": "[CH2]N(C)[N+](=O)[O-] + Clc1cc[c]cc1", "enthalpy_of_homolysis_kcal_per_mol": 95.9}
{"bond": "C-H", "radicals_formed": "[CH2]N(Cc1ccc(Cl)cc1)[N+](=O)[O-] + [H]", "enthalpy_of_homolysis_kcal_per_mol": 94.0}
{"bond": "C-H", "radicals_formed": "CN([CH]c1ccc(Cl)cc1)[N+](=O)[O-] + [H]", "enthalpy_of_homolysis_kcal_per_mol": 86.0}
{"bond": "C-N", "radicals_formed": "[CH3] + O=[N+]([O-])[N]Cc1ccc(Cl)cc1", "enthalpy_of_homolysis_kcal_per_mol": 85.4}
{"bond": "C-N", "radicals_formed": "C[N][N+](=O)[O-] + [CH2]c1ccc(Cl)cc1", "enthalpy_of_homolysis_kcal_per_mol": 72.5}
{"bond": "N-N", "radicals_formed": "C[N]Cc1ccc(Cl)cc1 + O=[N+][O-]", "enthalpy_of_homolysis_kcal_per_mol": 47.4}